Conformers of NC(=O)[C@H]1N[C@@]23CCC[C@@H]2CN(C(N)=O)[C@H]3O1, calculated (gas phase, atoms numbered as in the SMILES, hydrogens last, machine-learned potential, ±0.004 eV)

| conformer | shape | relative energy (eV) |
| --- | --- | --- |
| 1 | H18-N1-C2-O3 176°; N1-C2-C4-N5 24°; C11-N12-C13-N14 -172°; N12-C13-N14-H31 -167°; hydrogen bond N14-H···O17 2.19 Å | 0.000 |
| 2 | H18-N1-C2-O3 -173°; N1-C2-C4-N5 -115°; C11-N12-C13-N14 -173°; N12-C13-N14-H31 -27° | 0.094 |
| 3 | H18-N1-C2-O3 -170°; N1-C2-C4-N5 -136°; C11-N12-C13-N14 -174°; N12-C13-N14-H31 -169° | 0.096 |
| 4 | H18-N1-C2-O3 -5°; N1-C2-C4-N5 -103°; C11-N12-C13-N14 170°; N12-C13-N14-H31 -37° | 0.149 |